## Deprotonation enthalpies (computed, gas phase, 298.15 K, ±0.6 kcal/mol)

### COC(=O)C(N)C(=O)OCC#N

ion formed,atom,deprotonation enthalpy (kcal/mol)
COC(=O)[C-](N)C(=O)OCC#N,C,340.4
COC(=O)C(N)C(=O)O[CH-]C#N,C,358.7
COC(=O)C([NH-])C(=O)OCC#N,N,374.7

### COC(=O)C(N)C(=O)OCC(C)=O

ion formed,atom,deprotonation enthalpy (kcal/mol)
COC(=O)[C-](N)C(=O)OCC(C)=O,C,341.7
[CH2-]C(=O)COC(=O)C(N)C(=O)OC,C,352.1
COC(=O)C(N)C(=O)O[CH-]C(C)=O,C,353.5
COC(=O)C([NH-])C(=O)OCC(C)=O,N,375.8